**Calculated reaction energies (gas phase, 298.15 K, from a machine-learned potential, ±4 kJ/mol)**

reaction,ΔH (kJ/mol),ΔG (kJ/mol)
O=C(c1cncc(CCO)c1)c1conn1 + O[N+](=O)[O-] = O=C(c1cnc([N+](=O)[O-])c(CCO)c1)c1conn1 + O,-114,-108
O=C(c1cncc(CCO)c1)c1conn1 + CO = COC(O)(c1cncc(CCO)c1)c1conn1,-28,27
O=C(c1cncc(CCO)c1)c1conn1 + ClCl = O=C(c1conn1)c1cc(CCO)cnc1Cl + Cl,-116,-114
O=C(c1cncc(CCO)c1)c1conn1 = O=CCc1cncc(C(=O)c2conn2)c1 + [H][H],77,40
O=C(c1cncc(CCO)c1)c1conn1 = C=Cc1cncc(C(=O)c2conn2)c1 + O,30,-18
O=C(c1cncc(CCO)c1)c1conn1 + CN = CN=C(c1cncc(CCO)c1)c1conn1 + O,-8,-2
O=C(c1cncc(CCO)c1)c1conn1 + O[N+](=O)[O-] = O=C(c1conn1)c1cc(CCO)cnc1[N+](=O)[O-] + O,-107,-101
O=C(c1cncc(CCO)c1)c1conn1 + C = CCc1cncc(C(=O)c2conn2)c1 + CO,25,15
C#CC(=N)Cc1ccc(C(F)(F)F)cc1 + C = C#CC(=N)Cc1ccc(C)cc1 + FC(F)F,23,12
C#CC(=N)Cc1ccc(C(F)(F)F)cc1 + ClCl = C#CC(=N)C(Cl)c1ccc(C(F)(F)F)cc1 + Cl,-110,-107
C#CC(=N)Cc1ccc(C(F)(F)F)cc1 + [H][H] = C=CC(=N)Cc1ccc(C(F)(F)F)cc1,-182,-143
C#CC(=N)Cc1ccc(C(F)(F)F)cc1 + ClCl = C#CC(=N)Cc1ccc(C(F)(F)F)cc1Cl + Cl,-118,-115
C#CC(=N)Cc1ccc(C(F)(F)F)cc1 + ClCl = C#CC(=N)Cc1ccc(C(F)(F)F)c(Cl)c1 + Cl,-110,-106
C#CC(=N)Cc1ccc(C(F)(F)F)cc1 + O[N+](=O)[O-] = C#CC(=N)Cc1ccc(C(F)(F)F)cc1[N+](=O)[O-] + O,-112,-103
C#CC(=N)Cc1ccc(C(F)(F)F)cc1 + O[N+](=O)[O-] = C#CC(=N)Cc1ccc(C(F)(F)F)c([N+](=O)[O-])c1 + O,-93,-85
C#CC(=N)Cc1ccc(C(F)(F)F)cc1 + [H][H] = C#CC(N)Cc1ccc(C(F)(F)F)cc1,-90,-52
O=C(O)N1CCN=N1 + ClCl = O=C(O)N1N=NCC1Cl + Cl,-121,-117
O=C(O)N1CCN=N1 + ClCl = O=C(O)N1CC(Cl)N=N1 + Cl,-113,-111
O=C(O)N1CCN=N1 + CO = COC(=O)N1CCN=N1 + O,-17,-14
O=C(O)N1CCN=N1 + CN = CNC(=O)N1CCN=N1 + O,-42,-41